Enthalpies of homolysis, computed (isolated molecules, 298.15 K, from a machine-learned potential, ±2 kJ/mol):

**OCc1cccc(NCS)c1**

{"bond": "C-H", "radicals_formed": "OCc1[c]ccc(NCS)c1 + hydrogen atom ([H])", "enthalpy_of_homolysis_kj_per_mol": 476}
{"bond": "C-H", "radicals_formed": "OCc1c[c]cc(NCS)c1 + hydrogen atom ([H])", "enthalpy_of_homolysis_kj_per_mol": 470}
{"bond": "C-H", "radicals_formed": "OCc1[c]c(NCS)ccc1 + hydrogen atom ([H])", "enthalpy_of_homolysis_kj_per_mol": 470}
{"bond": "C-H", "radicals_formed": "OCc1cc[c]c(NCS)c1 + hydrogen atom ([H])", "enthalpy_of_homolysis_kj_per_mol": 470}
{"bond": "O-H", "radicals_formed": "[O]Cc1cccc(NCS)c1 + hydrogen atom ([H])", "enthalpy_of_homolysis_kj_per_mol": 438}
{"bond": "C-N", "radicals_formed": "OCc1c[c]ccc1 + [NH]CS", "enthalpy_of_homolysis_kj_per_mol": 423}
{"bond": "C-C", "radicals_formed": "[CH2]O + SCNc1c[c]ccc1", "enthalpy_of_homolysis_kj_per_mol": 415}
{"bond": "N-H", "radicals_formed": "OCc1cccc([N]CS)c1 + hydrogen atom ([H])", "enthalpy_of_homolysis_kj_per_mol": 378}
{"bond": "C-H", "radicals_formed": "OCc1cccc(N[CH]S)c1 + hydrogen atom ([H])", "enthalpy_of_homolysis_kj_per_mol": 375}
{"bond": "S-H", "radicals_formed": "OCc1cccc(NC[S])c1 + hydrogen atom ([H])", "enthalpy_of_homolysis_kj_per_mol": 368}
{"bond": "C-H", "radicals_formed": "O[CH]c1cccc(NCS)c1 + hydrogen atom ([H])", "enthalpy_of_homolysis_kj_per_mol": 351}
{"bond": "C-O", "radicals_formed": "hydroxyl radical ([OH]) + [CH2]c1cccc(NCS)c1", "enthalpy_of_homolysis_kj_per_mol": 342}
{"bond": "C-N", "radicals_formed": "[NH]c1cccc(CO)c1 + [CH2]S", "enthalpy_of_homolysis_kj_per_mol": 285}
{"bond": "C-S", "radicals_formed": "[CH2]Nc1cccc(CO)c1 + sulfanyl radical ([SH])", "enthalpy_of_homolysis_kj_per_mol": 280}

**OCc1cccc(NCc2ccccc2)c1**

{"bond": "C-H", "radicals_formed": "OCc1[c]ccc(NCc2ccccc2)c1 + hydrogen atom ([H])", "enthalpy_of_homolysis_kj_per_mol": 475}
{"bond": "C-H", "radicals_formed": "OCc1cc[c]c(NCc2ccccc2)c1 + hydrogen atom ([H])", "enthalpy_of_homolysis_kj_per_mol": 473}
{"bond": "C-H", "radicals_formed": "OCc1[c]c(NCc2ccccc2)ccc1 + hydrogen atom ([H])", "enthalpy_of_homolysis_kj_per_mol": 472}
{"bond": "C-H", "radicals_formed": "OCc1cccc(NCc2cc[c]cc2)c1 + hydrogen atom ([H])", "enthalpy_of_homolysis_kj_per_mol": 471}
{"bond": "C-H", "radicals_formed": "OCc1cccc(NCc2c[c]ccc2)c1 + hydrogen atom ([H])", "enthalpy_of_homolysis_kj_per_mol": 470}
{"bond": "C-H", "radicals_formed": "OCc1cccc(NCc2[c]cccc2)c1 + hydrogen atom ([H])", "enthalpy_of_homolysis_kj_per_mol": 470}
{"bond": "C-H", "radicals_formed": "OCc1c[c]cc(NCc2ccccc2)c1 + hydrogen atom ([H])", "enthalpy_of_homolysis_kj_per_mol": 470}
{"bond": "O-H", "radicals_formed": "[O]Cc1cccc(NCc2ccccc2)c1 + hydrogen atom ([H])", "enthalpy_of_homolysis_kj_per_mol": 437}
{"bond": "C-N", "radicals_formed": "OCc1c[c]ccc1 + [NH]Cc1ccccc1", "enthalpy_of_homolysis_kj_per_mol": 424}
{"bond": "C-C", "radicals_formed": "[CH2]O + [c]1cccc(NCc2ccccc2)c1", "enthalpy_of_homolysis_kj_per_mol": 415}
{"bond": "C-C", "radicals_formed": "[CH2]Nc1cccc(CO)c1 + phenyl radical ([c]1ccccc1)", "enthalpy_of_homolysis_kj_per_mol": 393}
{"bond": "N-H", "radicals_formed": "OCc1cccc([N]Cc2ccccc2)c1 + hydrogen atom ([H])", "enthalpy_of_homolysis_kj_per_mol": 374}
{"bond": "C-H", "radicals_formed": "O[CH]c1cccc(NCc2ccccc2)c1 + hydrogen atom ([H])", "enthalpy_of_homolysis_kj_per_mol": 349}
{"bond": "C-O", "radicals_formed": "hydroxyl radical ([OH]) + [CH2]c1cccc(NCc2ccccc2)c1", "enthalpy_of_homolysis_kj_per_mol": 340}
{"bond": "C-H", "radicals_formed": "OCc1cccc(N[CH]c2ccccc2)c1 + hydrogen atom ([H])", "enthalpy_of_homolysis_kj_per_mol": 336}
{"bond": "C-N", "radicals_formed": "[NH]c1cccc(CO)c1 + benzyl radical ([CH2]c1ccccc1)", "enthalpy_of_homolysis_kj_per_mol": 256}

**Oc1cccc(NCBr)c1**

{"bond": "C-H", "radicals_formed": "Oc1[c]ccc(NCBr)c1 + hydrogen atom ([H])", "enthalpy_of_homolysis_kj_per_mol": 478}
{"bond": "C-H", "radicals_formed": "Oc1cc[c]c(NCBr)c1 + hydrogen atom ([H])", "enthalpy_of_homolysis_kj_per_mol": 477}
{"bond": "C-H", "radicals_formed": "Oc1[c]c(NCBr)ccc1 + hydrogen atom ([H])", "enthalpy_of_homolysis_kj_per_mol": 476}
{"bond": "C-H", "radicals_formed": "Oc1c[c]cc(NCBr)c1 + hydrogen atom ([H])", "enthalpy_of_homolysis_kj_per_mol": 472}
{"bond": "C-O", "radicals_formed": "hydroxyl radical ([OH]) + BrCNc1c[c]ccc1", "enthalpy_of_homolysis_kj_per_mol": 468}
{"bond": "C-N", "radicals_formed": "Oc1c[c]ccc1 + [NH]CBr", "enthalpy_of_homolysis_kj_per_mol": 434}
{"bond": "C-H", "radicals_formed": "Oc1cccc(N[CH]Br)c1 + hydrogen atom ([H])", "enthalpy_of_homolysis_kj_per_mol": 401}
{"bond": "N-H", "radicals_formed": "Oc1cccc([N]CBr)c1 + hydrogen atom ([H])", "enthalpy_of_homolysis_kj_per_mol": 383}
{"bond": "O-H", "radicals_formed": "[O]c1cccc(NCBr)c1 + hydrogen atom ([H])", "enthalpy_of_homolysis_kj_per_mol": 367}
{"bond": "C-N", "radicals_formed": "[NH]c1cccc(O)c1 + [CH2]Br", "enthalpy_of_homolysis_kj_per_mol": 319}
{"bond": "C-Br", "radicals_formed": "[CH2]Nc1cccc(O)c1 + bromine atom ([Br])", "enthalpy_of_homolysis_kj_per_mol": 273}

**Oc1cccc(NCC(F)(F)F)c1**

{"bond": "C-F", "radicals_formed": "Oc1cccc(NC[C](F)F)c1 + fluorine atom ([F])", "enthalpy_of_homolysis_kj_per_mol": 531}
{"bond": "C-H", "radicals_formed": "Oc1[c]ccc(NCC(F)(F)F)c1 + hydrogen atom ([H])", "enthalpy_of_homolysis_kj_per_mol": 479}
{"bond": "C-H", "radicals_formed": "Oc1[c]c(NCC(F)(F)F)ccc1 + hydrogen atom ([H])", "enthalpy_of_homolysis_kj_per_mol": 475}
{"bond": "C-H", "radicals_formed": "Oc1cc[c]c(NCC(F)(F)F)c1 + hydrogen atom ([H])", "enthalpy_of_homolysis_kj_per_mol": 474}
{"bond": "C-H", "radicals_formed": "Oc1c[c]cc(NCC(F)(F)F)c1 + hydrogen atom ([H])", "enthalpy_of_homolysis_kj_per_mol": 472}
{"bond": "C-O", "radicals_formed": "hydroxyl radical ([OH]) + FC(F)(F)CNc1c[c]ccc1", "enthalpy_of_homolysis_kj_per_mol": 468}
{"bond": "C-N", "radicals_formed": "Oc1c[c]ccc1 + [NH]CC(F)(F)F", "enthalpy_of_homolysis_kj_per_mol": 423}
{"bond": "C-H", "radicals_formed": "Oc1cccc(N[CH]C(F)(F)F)c1 + hydrogen atom ([H])", "enthalpy_of_homolysis_kj_per_mol": 377}
{"bond": "C-C", "radicals_formed": "[CH2]Nc1cccc(O)c1 + F[C](F)F", "enthalpy_of_homolysis_kj_per_mol": 376}
{"bond": "N-H", "radicals_formed": "Oc1cccc([N]CC(F)(F)F)c1 + hydrogen atom ([H])", "enthalpy_of_homolysis_kj_per_mol": 368}
{"bond": "O-H", "radicals_formed": "[O]c1cccc(NCC(F)(F)F)c1 + hydrogen atom ([H])", "enthalpy_of_homolysis_kj_per_mol": 365}
{"bond": "C-N", "radicals_formed": "[NH]c1cccc(O)c1 + [CH2]C(F)(F)F", "enthalpy_of_homolysis_kj_per_mol": 309}